**Electron affinities of radicals, computed (gas phase, 298.15 K, ±0.6 kcal/mol)**

| radical | anion | electron affinity (kcal/mol) |
| --- | --- | --- |
| [NH]Cc1ccncc1C(F)(F)F | [NH-]Cc1ccncc1C(F)(F)F | 34.2 |
| [CH2]C(=O)OC(CN(C)C)c1ccccc1 | [CH2-]C(=O)OC(CN(C)C)c1ccccc1 | 46.7 |
| CCCNS(=O)(=O)[CH]F | CCCNS(=O)(=O)[CH-]F | 47.4 |
| [CH2]C(=O)ON1CC(C2CC2)CC1=O | [CH2-]C(=O)ON1CC(C2CC2)CC1=O | 51.6 |
| CC(=O)ON1CC(C2CC2)[CH]C1=O | CC(=O)ON1CC(C2CC2)[CH-]C1=O | 51.9 |
| CCC[N]S(=O)(=O)CF | CCC[N-]S(=O)(=O)CF | 73.9 |